**Conformers, computed (gas phase, atoms numbered as in the SMILES, hydrogens last, ±0.4 kJ/mol)**

O=C(N[C@@H]1C[C@@H]([N+](=O)[O-])NCN1)[C@@H](O)[C@H]1CO1

conformer,shape,ΔE (kJ/mol)
1,O1-C2-N3-C4 -10°; C2-N3-C4-C5 72°; C5-C6-N7-O8 -34°; O1-C2-C13-O14 0°; C2-C13-O14-H28 0°; N3 on C4 equatorial; N7 on C6 axial; hydrogen bond N3-H···O17 2.06 Å; hydrogen bond N12-H···O1 2.27 Å; hydrogen bond O14-H···O1 1.96 Å,0.0
2,O1-C2-N3-C4 -4°; C2-N3-C4-C5 69°; C5-C6-N7-O8 151°; O1-C2-C13-O14 -176°; C2-C13-O14-H28 92°; N3 on C4 equatorial; N7 on C6 axial; hydrogen bond N12-H···O1 2.26 Å; hydrogen bond O14-H···O17 2.05 Å,2.5
3,O1-C2-N3-C4 -8°; C2-N3-C4-C5 64°; C5-C6-N7-O8 120°; O1-C2-C13-O14 -176°; C2-C13-O14-H28 93°; hydrogen bond O14-H···O17 2.05 Å,18.2
4,O1-C2-N3-C4 -3°; C2-N3-C4-C5 -178°; C5-C6-N7-O8 -20°; O1-C2-C13-O14 -177°; C2-C13-O14-H28 95°; N3 on C4 axial; N7 on C6 equatorial; hydrogen bond O14-H···O17 2.03 Å,21.3
5,O1-C2-N3-C4 12°; C2-N3-C4-C5 -65°; C5-C6-N7-O8 -50°; O1-C2-C13-O14 165°; C2-C13-O14-H28 -71°; N3 on C4 equatorial; N7 on C6 axial,25.3

O=C(NC1CC1)[C@@]12CCCC[C@@H]1CC[C@@H]1CCCCC[C@@H]12

conformer,shape,ΔE (kJ/mol)
1,O1-C2-N3-C4 4°; C2-N3-C4-C5 -80°; O1-C2-C7-C8 78°; C2 on C7 equatorial; C21 on C7 axial; C13 on C12 equatorial; C2 on C7 axial; C8 on C7 equatorial; C11 on C12 axial; C16 on C15 equatorial; C20 on C21 axial,0.0
2,O1-C2-N3-C4 1°; C2-N3-C4-C5 140°; O1-C2-C7-C8 -110°; C2 on C7 equatorial; C21 on C7 axial; C13 on C12 equatorial; C2 on C7 axial; C8 on C7 equatorial; C11 on C12 axial; C16 on C15 equatorial; C20 on C21 axial,1.4
3,O1-C2-N3-C4 2°; C2-N3-C4-C5 -152°; O1-C2-C7-C8 -168°,10.5
4,O1-C2-N3-C4 5°; C2-N3-C4-C5 -149°; O1-C2-C7-C8 12°,10.9
5,O1-C2-N3-C4 -3°; C2-N3-C4-C5 83°; O1-C2-C7-C8 12°,11.3

O=C(NC1CC1)[C@@]12CCCC[C@@H]1CC[C@@H]1CCCCC[C@H]12

conformer,shape,ΔE (kJ/mol)
1,O1-C2-N3-C4 8°; C2-N3-C4-C5 -154°; O1-C2-C7-C8 -161°,0.0
2,O1-C2-N3-C4 -7°; C2-N3-C4-C5 95°; O1-C2-C7-C8 33°,4.9
3,O1-C2-N3-C4 5°; C2-N3-C4-C5 139°; O1-C2-C7-C8 27°,9.5
4,O1-C2-N3-C4 -1°; C2-N3-C4-C5 77°; O1-C2-C7-C8 163°,14.3
5,O1-C2-N3-C4 -8°; C2-N3-C4-C5 150°; O1-C2-C7-C8 -137°,15.9

O=C(NC1CC1)[C@@]12CCCC[C@@H]1CC[C@H]1CCCCC[C@H]12

conformer,shape,ΔE (kJ/mol)
1,O1-C2-N3-C4 7°; C2-N3-C4-C5 -152°; O1-C2-C7-C8 47°; C2 on C7 axial; C21 on C7 equatorial; C13 on C12 axial; C2 on C7 equatorial; C8 on C7 axial; C11 on C12 equatorial; C16 on C15 equatorial; C20 on C21 axial,0.0
2,O1-C2-N3-C4 -4°; C2-N3-C4-C5 80°; O1-C2-C7-C8 47°; C2 on C7 axial; C21 on C7 equatorial; C13 on C12 axial; C2 on C7 equatorial; C8 on C7 axial; C11 on C12 equatorial; C16 on C15 equatorial; C20 on C21 axial,0.7
3,O1-C2-N3-C4 -7°; C2-N3-C4-C5 84°; O1-C2-C7-C8 -132°; C2 on C7 axial; C21 on C7 equatorial; C13 on C12 axial; C2 on C7 equatorial; C8 on C7 axial; C11 on C12 equatorial; C16 on C15 equatorial; C20 on C21 axial,1.0
4,O1-C2-N3-C4 -5°; C2-N3-C4-C5 73°; O1-C2-C7-C8 -134°; C2 on C7 axial; C21 on C7 equatorial; C13 on C12 axial; C2 on C7 equatorial; C8 on C7 axial; C11 on C12 equatorial; C16 on C15 equatorial; C20 on C21 axial,1.2

O=C(NC1CC1)[C@@H]1CCC[C@@]2(CO[C@@H]3CCNC3)C[C@@H]12

conformer,shape,ΔE (kJ/mol)
1,O1-C2-N3-C4 -7°; C2-N3-C4-C5 77°; O1-C2-C7-C8 85°; C10-C11-C12-O13 61°; C11-C12-O13-C14 -177°,0.0
2,O1-C2-N3-C4 5°; C2-N3-C4-C5 -149°; O1-C2-C7-C8 57°; C10-C11-C12-O13 63°; C11-C12-O13-C14 179°,0.5
3,O1-C2-N3-C4 180°; C2-N3-C4-C5 144°; O1-C2-C7-C8 23°; C10-C11-C12-O13 -53°; C11-C12-O13-C14 -62°,5.5
4,O1-C2-N3-C4 -1°; C2-N3-C4-C5 140°; O1-C2-C7-C8 49°; C10-C11-C12-O13 178°; C11-C12-O13-C14 170°,6.9
5,O1-C2-N3-C4 -6°; C2-N3-C4-C5 146°; O1-C2-C7-C8 76°; C10-C11-C12-O13 -59°; C11-C12-O13-C14 177°,10.3

O=C(NC1CC1)[C@@H]1CCC[C@]2(CO[C@@H]3CCNC3)C[C@@H]12

conformer,shape,ΔE (kJ/mol)
1,O1-C2-N3-C4 -5°; C2-N3-C4-C5 147°; O1-C2-C7-C8 -50°; C10-C11-C12-O13 -82°; C11-C12-O13-C14 174°; C2 on C7 equatorial; C12 on C11 axial; C19 on C11 equatorial; C19 on C20 equatorial,0.0
2,O1-C2-N3-C4 9°; C2-N3-C4-C5 -79°; O1-C2-C7-C8 28°; C10-C11-C12-O13 168°; C11-C12-O13-C14 107°; C2 on C7 equatorial; C12 on C11 axial; C19 on C11 equatorial; C19 on C20 equatorial,4.6
3,O1-C2-N3-C4 -176°; C2-N3-C4-C5 -74°; O1-C2-C7-C8 32°; C10-C11-C12-O13 -83°; C11-C12-O13-C14 179°; C2 on C7 equatorial; C12 on C11 axial; C19 on C11 equatorial; C19 on C20 equatorial,5.2
4,O1-C2-N3-C4 -1°; C2-N3-C4-C5 142°; O1-C2-C7-C8 5°; C10-C11-C12-O13 168°; C11-C12-O13-C14 -179°; C2 on C7 equatorial; C12 on C11 axial; C19 on C11 equatorial; C19 on C20 equatorial,11.0
5,O1-C2-N3-C4 168°; C2-N3-C4-C5 82°; O1-C2-C7-C8 18°; C10-C11-C12-O13 34°; C11-C12-O13-C14 -174°,13.8